Bonds broken and formed, computed (isolated molecules, 298.15 K, bond dissociation enthalpies in kJ/mol, ±2 kJ/mol)

COC(O)(O)CC(C)=O + chloromethane (CCl) → methane (C) + COC(O)(O)CC(=O)CCl: ΔH -1 kJ/mol
  broken: H-C in COC(O)(O)CC(C)=O 403, C-Cl in chloromethane (CCl) 350
  formed: H-C in methane (C) 438, C-Cl in COC(O)(O)CC(=O)CCl 316

COCC(O)(O)OC(F)(F)F + hydrogen ([H][H]) → methanol (CO) + CC(O)(O)OC(F)(F)F: ΔH -70 kJ/mol
  broken: O-C in COCC(O)(O)OC(F)(F)F 373, H-H in hydrogen ([H][H]) 435
  formed: O-H in methanol (CO) 438, C-H in CC(O)(O)OC(F)(F)F 440

COCC(O)(O)SC + ammonia (N) → CON + CSC(C)(O)O: ΔH 155 kJ/mol
  broken: O-C in COCC(O)(O)SC 362, N-H in ammonia (N) 449
  formed: O-N in CON 231, C-H in CSC(C)(O)O 425